## Heats of reaction (calculated, gas phase, 298.15 K, from a machine-learned potential, ±2 kJ/mol)

reaction: reaction enthalpy (kJ/mol), Gibbs energy of reaction (kJ/mol)
CC(CCl)CBS → C=C(C)CBS + Cl: 54, 9
CC(CBr)CBS → C=C(C)CBS + Br: 64, 17